## Bond strengths (calculated, isolated molecules, 298.15 K, ±1.9 kJ/mol)

### CC1CCCCCN1

| bond | radicals formed | bond dissociation enthalpy (kJ/mol) |
| --- | --- | --- |
| C-H | [CH2]C1CCCCCN1 + [H] | 428 |
| C-H | CC1C[CH]CCCN1 + [H] | 408 |
| C-H | CC1[CH]CCCCN1 + [H] | 405 |
| C-H | CC1CC[CH]CCN1 + [H] | 405 |
| C-H | CC1CCC[CH]CN1 + [H] | 403 |
| N-H | CC1CCCCC[N]1 + [H] | 393 |
| C-H | CC1CCCC[CH]N1 + [H] | 376 |
| C-H | C[C]1CCCCCN1 + [H] | 374 |
| C-C | [CH3] + [CH]1CCCCCN1 | 338 |

### CC1CCCCCO1

| bond | radicals formed | bond dissociation enthalpy (kJ/mol) |
| --- | --- | --- |
| C-H | [CH2]C1CCCCCO1 + [H] | 428 |
| C-H | CC1C[CH]CCCO1 + [H] | 405 |
| C-H | CC1CC[CH]CCO1 + [H] | 405 |
| C-H | CC1CCC[CH]CO1 + [H] | 404 |
| C-H | CC1[CH]CCCCO1 + [H] | 404 |
| C-H | CC1CCCC[CH]O1 + [H] | 391 |
| C-H | C[C]1CCCCCO1 + [H] | 389 |
| C-C | [CH3] + [CH]1CCCCCO1 | 358 |

### CC1CCCCCS1

| bond | radicals formed | bond dissociation enthalpy (kJ/mol) |
| --- | --- | --- |
| C-H | [CH2]C1CCCCCS1 + [H] | 423 |
| C-H | CC1C[CH]CCCS1 + [H] | 411 |
| C-H | CC1CC[CH]CCS1 + [H] | 404 |
| C-H | CC1CCC[CH]CS1 + [H] | 403 |
| C-H | CC1[CH]CCCCS1 + [H] | 402 |
| C-H | CC1CCCC[CH]S1 + [H] | 385 |
| C-H | C[C]1CCCCCS1 + [H] | 381 |
| C-C | [CH3] + [CH]1CCCCCS1 | 340 |